Calculated positions (Å) and forces (kcal/mol/Å, ±0.2), a distorted molecule. Atoms in the order of the SMILES, hydrogens last

CC(C)/C=C/Cl

Energy above the relaxed shape: 33.4 kcal/mol

atom	x (Å)	y (Å)	z (Å)	Fx (kcal/mol/Å)	Fy (kcal/mol/Å)	Fz (kcal/mol/Å)
C1	-0.785	-1.388	-0.172	29.8	-76.8	19.1
C2	-0.099	-0.176	0.414	-15.6	52.2	-39.8
C3	1.179	-0.446	1.191	23.6	-38.9	-74.7
C4	0.061	0.904	-0.734	24.4	-8.5	-41.6
C5	-0.521	2.150	-0.817	12.2	-119.0	69.3
Cl6	-0.208	3.284	-1.905	11.5	54.6	-58.0
H7	-0.981	-2.124	0.748	14.9	23.8	-49.2
H8	-1.756	-1.212	-0.552	-23.0	16.1	-8.2
H9	-0.236	-1.944	-1.070	-15.8	25.6	50.3
H10	-0.803	0.250	1.108	-11.6	7.7	8.8
H11	1.878	-0.878	0.373	-15.0	12.0	29.6
H12	0.962	-1.342	1.814	13.3	28.5	11.4
H13	1.695	0.478	1.494	-12.0	-15.5	18.6
H14	0.698	0.545	-1.686	-26.1	20.2	53.5
H15	-1.218	2.336	-0.036	-10.6	18.0	11.0